# Computed conformers of CN1[C@H](F)C[C@H]2N[C@@H](C(=O)Cl)C[C@H]21 (isolated molecules, atoms numbered as in the SMILES, hydrogens last, machine-learned potential, ±0.4 kJ/mol)

conformer: shape; energy above the lowest (kJ/mol)
1: N7-C8-C9-O10 -5°; 0.0
2: N7-C8-C9-O10 163°; 1.9
3: N7-C8-C9-O10 14°; 4.6
4: N7-C8-C9-O10 -6°; 9.3
5: N7-C8-C9-O10 122°; 9.8